# Tautomeric equilibria, calculated (isolated molecules, 298.15 K, ±0.4 to 1 kcal/mol)

{"tautomer_a": "Nc1cc(NC(=O)CCCl)c(NO)nc1NO", "tautomer_b": "Nc1cc(NC(=O)CCCl)c(=NO)[nH]c1NO", "delta_h_a_to_b_kcal_per_mol": 3.5, "delta_g_a_to_b_kcal_per_mol": 3.0}
{"tautomer_a": "Nc1cc(NC(=O)CCCl)c(NO)nc1NO", "tautomer_b": "Nc1cc(N=C(O)CCCl)c(NO)nc1NO", "delta_h_a_to_b_kcal_per_mol": 9.4, "delta_g_a_to_b_kcal_per_mol": 10.1}
{"tautomer_a": "Nc1cc(NC(=O)CCCl)c(NO)nc1NO", "tautomer_b": "Nc1cc(NC(=O)CCCl)c(NO)[nH]c1=NO", "delta_h_a_to_b_kcal_per_mol": 3.7, "delta_g_a_to_b_kcal_per_mol": 3.2}
{"tautomer_a": "Nc1cc(NC(=O)CCCl)c(NO)nc1NO", "tautomer_b": "Nc1cc(N=C(O)CCCl)c(=NO)[nH]c1NO", "delta_h_a_to_b_kcal_per_mol": 15.0, "delta_g_a_to_b_kcal_per_mol": 14.8}
{"tautomer_a": "Nc1cc(NS(=O)(=O)c2nn[nH]n2)c(F)nc1C(F)F", "tautomer_b": "Nc1cc(NS(=O)(=O)c2nnn[nH]2)c(F)nc1C(F)F", "delta_h_a_to_b_kcal_per_mol": 1.0, "delta_g_a_to_b_kcal_per_mol": 0.9}
{"tautomer_a": "Nc1cc(O)ccc1C(Br)C=O", "tautomer_b": "N=C1CC(=O)CC=C1C(Br)C=O", "delta_h_a_to_b_kcal_per_mol": 19.3, "delta_g_a_to_b_kcal_per_mol": 18.5}
{"tautomer_a": "Nc1cc(O)ccc1C(Br)C=O", "tautomer_b": "N=C1CC(O)=CC=C1C(Br)=CO", "delta_h_a_to_b_kcal_per_mol": 27.6, "delta_g_a_to_b_kcal_per_mol": 27.9}
{"tautomer_a": "Nc1cc(O)ccc1C(Br)C=O", "tautomer_b": "N=C1C=C(O)C=CC1C(Br)=CO", "delta_h_a_to_b_kcal_per_mol": 30.2, "delta_g_a_to_b_kcal_per_mol": 30.8}
{"tautomer_a": "Nc1cc(O)ccc1C(Br)C=O", "tautomer_b": "NC1=CC(=O)CC=C1C(Br)=CO", "delta_h_a_to_b_kcal_per_mol": 18.4, "delta_g_a_to_b_kcal_per_mol": 17.8}
{"tautomer_a": "Nc1cc(O)ncn1", "tautomer_b": "NC1=NC=NC(=O)C1", "delta_h_a_to_b_kcal_per_mol": 17.6, "delta_g_a_to_b_kcal_per_mol": 16.6}
{"tautomer_a": "Nc1cc(O)ncn1", "tautomer_b": "Nc1cc(=O)nc[nH]1", "delta_h_a_to_b_kcal_per_mol": 14.7, "delta_g_a_to_b_kcal_per_mol": 14.1}
{"tautomer_a": "Nc1cc(OC=Nc2ccccc2)c(S)c(OCB(O)O)c1F", "tautomer_b": "NC1=CC(OC=Nc2ccccc2)C(=S)C(OCB(O)O)=C1F", "delta_h_a_to_b_kcal_per_mol": 19.9, "delta_g_a_to_b_kcal_per_mol": 20.4}
{"tautomer_a": "Nc1cc(OC=Nc2ccccc2)c(S)c(OCB(O)O)c1F", "tautomer_b": "N=C1CC(OC=Nc2ccccc2)=C(S)C(OCB(O)O)=C1F", "delta_h_a_to_b_kcal_per_mol": 23.8, "delta_g_a_to_b_kcal_per_mol": 23.1}
{"tautomer_a": "Nc1cc(OC=Nc2ccccc2)c(S)c(OCB(O)O)c1F", "tautomer_b": "N=C1CC(OC=Nc2ccccc2)C(=S)C(OCB(O)O)=C1F", "delta_h_a_to_b_kcal_per_mol": 18.7, "delta_g_a_to_b_kcal_per_mol": 19.1}
{"tautomer_a": "Nc1cc(S(=O)(=O)c2cc(Br)cc(C(F)(F)F)c2Cl)on1", "tautomer_b": "N=c1cc(S(=O)(=O)c2cc(Br)cc(C(F)(F)F)c2Cl)o[nH]1", "delta_h_a_to_b_kcal_per_mol": 20.7, "delta_g_a_to_b_kcal_per_mol": 20.8}